Geometry and vibrations, computed (gas phase, Å, at the energy minimum)

CS[C@H](C)[C@H]1[C@@H]2CCNCC[C@@H]2[C@H](Cl)[C@H]1S(C)(=O)=O, C13H24ClNO2S2

43
CS[C@H](C)[C@H]1[C@@H]2CCNCC[C@@H]2[C@H](Cl)[C@H]1S(C)(=O)=O
H 0.18 1.88 3.13
H 2.74 -1.91 -0.41
H 0.77 -0.38 -2.14
H 0.90 -4.78 -0.69
H -0.31 -3.98 1.07
C 0.65 1.59 -0.33
N 1.08 -3.81 -0.44
S -1.68 2.61 1.75
Cl 2.92 0.55 0.70
C -0.82 3.77 -1.44
H 2.83 -1.50 -2.12
H 2.46 1.16 -1.51
C -0.09 -3.29 0.25
H 1.11 -1.85 1.31
S -0.09 2.21 -1.86
C -0.87 2.14 3.29
H -2.09 -0.31 2.43
H -0.05 4.42 -1.04
C 0.13 -1.90 0.83
H 0.95 2.48 0.23
H -2.57 -0.90 0.84
H -1.39 1.33 3.79
C 2.14 -1.76 -1.31
C 1.45 -3.08 -1.65
H 0.59 -2.90 -2.31
O -1.14 1.33 -2.28
C -0.03 -0.77 -0.19
H 0.31 0.54 1.46
C -2.50 -0.01 1.47
H -0.61 -1.76 1.62
C -0.21 0.62 0.50
H -1.63 3.62 -0.73
H -1.20 4.15 -2.38
O 0.99 2.50 -2.77
C 1.18 -0.59 -1.15
H -3.50 0.38 1.63
C -1.64 1.06 0.80
H 2.15 -3.71 -2.20
H -0.91 3.03 3.92
C 1.84 0.72 -0.73
H -0.98 -3.26 -0.40
H -2.13 1.33 -0.14
H -0.91 -0.97 -0.80

Frequencies (harmonic, cm-1): 17, 48, 54, 58, 88, 93, 128, 140, 158, 180, 194, 201, 212, 234, 240, 248, 258, 281, 291, 310, 327, 343, 352, 378, 391, 422, 450, 488, 514, 529, 550, 554, 648, 660, 694, 727, 747, 758, 773, 784, 828, 867, 888, 899, 940, 966, 972, 973, 977, 980, 991, 1007, 1038, 1043, 1054, 1063, 1092, 1100, 1111, 1136, 1155, 1170, 1180, 1196, 1216, 1221, 1226, 1235, 1252, 1271, 1272, 1300, 1308, 1324, 1336, 1345, 1349, 1355, 1358, 1358, 1362, 1368, 1378, 1391, 1397, 1409, 1412, 1435, 1450, 1458, 1478, 1482, 1490, 1495, 1498, 1505, 1508, 1510, 1515, 2922, 2934, 3024, 3033, 3038, 3040, 3045, 3049, 3054, 3065, 3073, 3077, 3083, 3098, 3101, 3105, 3116, 3129, 3137, 3146, 3155, 3168, 3191, 3537
Zero-point energy: 967.4 kJ/mol
Entropy at 298.15 K (vibrations below 60 cm^-1 counted as 60): 613.1 J/(mol K)
Rotational constants (GHz): 0.367, 0.244, 0.203

CS[C@H](C)[C@@H]1[C@@H]2CCNCC[C@H]2[C@H](Cl)[C@H]1S(C)(=O)=O, C13H24ClNO2S2

43
CS[C@H](C)[C@@H]1[C@@H]2CCNCC[C@H]2[C@H](Cl)[C@H]1S(C)(=O)=O
C 0.70 1.24 -0.10
C 1.25 0.79 -3.06
C 1.88 -1.63 0.83
S -0.13 -3.26 1.49
H 1.52 -0.96 -1.91
H 2.42 -1.04 0.09
C -0.49 -0.89 0.06
C 0.82 2.60 -0.77
H -1.41 -1.35 -0.31
H 1.80 -1.04 1.75
H -0.11 2.80 -1.31
H 0.45 1.49 -3.36
O -3.08 -1.31 1.73
H -0.02 -0.93 -2.76
H -2.27 0.21 3.92
H -2.24 1.81 3.10
H 0.64 -2.57 -0.64
C -2.72 0.83 3.15
H 0.91 3.38 -0.02
C 2.01 2.73 -1.72
H -2.34 -3.19 0.53
C -0.03 0.19 -0.94
H -0.98 2.04 0.98
H 2.89 3.03 -1.16
H -1.24 -4.27 -0.39
C 0.51 -2.04 0.31
H 1.69 0.89 0.19
H -3.79 0.93 3.31
H 3.11 1.62 -3.02
O -3.09 0.87 0.57
C -0.78 -0.09 1.35
H -0.39 -0.60 2.23
N 2.35 1.47 -2.38
C 0.68 -0.32 -2.18
H -0.96 0.68 -1.28
Cl 0.70 1.89 2.59
H 2.47 -2.51 1.06
H 1.79 3.53 -2.44
H -1.89 -4.77 1.18
C -0.19 1.31 1.14
S -2.55 0.01 1.59
H 1.63 0.34 -3.98
C -1.54 -3.92 0.60

Frequencies (harmonic, cm-1): 35, 45, 60, 87, 96, 110, 125, 137, 143, 168, 179, 190, 194, 200, 231, 239, 261, 267, 296, 308, 313, 346, 352, 370, 390, 426, 440, 493, 500, 527, 544, 563, 584, 676, 726, 736, 755, 782, 789, 825, 834, 858, 875, 898, 935, 942, 970, 973, 973, 985, 989, 1032, 1039, 1056, 1066, 1076, 1094, 1098, 1117, 1143, 1153, 1161, 1175, 1195, 1204, 1215, 1232, 1249, 1254, 1262, 1285, 1290, 1311, 1314, 1332, 1338, 1351, 1354, 1356, 1360, 1369, 1375, 1392, 1395, 1408, 1420, 1422, 1425, 1458, 1461, 1473, 1483, 1486, 1500, 1501, 1508, 1509, 1515, 1521, 2963, 2980, 2992, 3026, 3028, 3038, 3043, 3049, 3057, 3061, 3062, 3076, 3078, 3085, 3090, 3093, 3108, 3114, 3132, 3135, 3156, 3168, 3176, 3563
Zero-point energy: 967.5 kJ/mol
Entropy at 298.15 K (vibrations below 60 cm^-1 counted as 60): 613.7 J/(mol K)
Rotational constants (GHz): 0.364, 0.245, 0.196

O=C(O)[C@H]1CCNN1, C4H8N2O2

16
O=C(O)[C@H]1CCNN1
H -0.51 1.36 1.81
H -1.32 -1.61 -1.55
H 0.29 -1.73 0.26
H 1.38 -1.30 -1.05
O 0.09 0.92 2.44
H -2.00 -0.14 0.08
N -0.53 1.17 -0.08
C 0.50 -0.98 -0.50
N -1.50 0.30 -0.68
O 1.86 -0.41 2.12
H 1.57 0.92 -0.24
C 0.96 0.25 1.67
H -0.35 1.90 -0.74
C 0.71 0.39 0.18
C -0.72 -0.73 -1.38
H -0.42 -0.32 -2.35

Frequencies (harmonic, cm-1): 34, 95, 226, 278, 365, 471, 574, 644, 708, 764, 832, 848, 886, 890, 926, 957, 984, 1029, 1043, 1112, 1134, 1223, 1231, 1257, 1290, 1329, 1347, 1358, 1417, 1445, 1502, 1514, 1524, 1842, 3054, 3079, 3085, 3126, 3142, 3493, 3512, 3544
Zero-point energy: 353.6 kJ/mol
Entropy at 298.15 K (vibrations below 60 cm^-1 counted as 60): 353.4 J/(mol K)
Rotational constants (GHz): 4.026, 1.634, 1.305

CC/C=C/[C@H]1C[C@H]1S(C)(=O)=O, C8H14O2S

25
CC/C=C/[C@H]1C[C@H]1S(C)(=O)=O
H -2.68 -1.66 0.91
H 3.95 -1.39 0.25
H 0.76 0.10 -0.74
C 1.32 0.67 1.21
H 2.25 -1.64 -0.13
C -0.75 1.44 0.12
H -1.94 -2.82 -0.22
H -2.97 1.12 0.06
H 3.41 0.66 1.53
H 3.10 -0.25 -0.79
C 3.00 -0.88 0.09
C -1.88 -1.82 0.19
C 2.63 -0.06 1.31
H 1.04 1.26 2.08
H -0.91 -1.63 0.62
H -1.77 2.92 -1.21
O -1.01 -0.88 -2.07
H -0.91 2.07 0.98
C 0.51 0.67 0.15
C -1.31 1.95 -1.18
H -0.80 1.63 -2.08
C -2.05 0.87 -0.44
S -2.13 -0.72 -1.17
H 2.58 -0.71 2.19
O -3.46 -0.91 -1.66

Frequencies (harmonic, cm-1): 52, 52, 71, 130, 163, 202, 208, 227, 275, 291, 301, 320, 356, 414, 462, 527, 545, 572, 689, 752, 789, 839, 853, 866, 901, 929, 970, 979, 1009, 1012, 1041, 1080, 1087, 1109, 1113, 1127, 1173, 1191, 1227, 1291, 1296, 1330, 1340, 1352, 1376, 1384, 1411, 1429, 1460, 1466, 1486, 1490, 1507, 1515, 1719, 3021, 3042, 3048, 3056, 3115, 3123, 3126, 3151, 3157, 3166, 3169, 3189, 3192, 3250
Zero-point energy: 553.7 kJ/mol
Entropy at 298.15 K (vibrations below 60 cm^-1 counted as 60): 459.4 J/(mol K)
Rotational constants (GHz): 1.663, 0.567, 0.498